Relaxed molecules: calculated positions (bohr); atoms in the order of the SMILES, hydrogens last

25
C10H9NO4S
O -1.337 -7.956 1.044
C -2.660 -7.081 -0.592
S -5.542 -8.518 -1.588
C -2.109 -4.728 -2.006
C -0.006 -3.434 -1.500
C 0.730 -1.027 -2.783
O -1.118 -0.450 -4.629
C 1.005 1.070 -0.852
C 3.376 2.023 -0.235
C 3.626 3.933 1.552
C 1.462 4.856 2.691
N 1.702 6.884 4.572
O -0.233 7.649 5.569
O 3.824 7.680 5.020
C -0.930 3.944 2.118
C -1.145 2.036 0.336
H -5.337 -10.439 0.043
H -3.425 -4.107 -3.440
H 1.266 -4.128 -0.052
H 2.576 -1.322 -3.677
H -0.664 1.123 -5.407
H 5.042 1.280 -1.157
H 5.443 4.706 2.056
H -2.559 4.722 3.062
H -2.981 1.285 -0.150

Bonds of each atom but hydrogen, with their lengths:
O1: C2 2.279
C2: O1 2.279, S3 3.371, C4 2.800
S3: C2 3.371, H17 2.528
C4: C2 2.800, C5 2.521, H18 2.043
C5: C4 2.521, C6 2.825, H19 2.048
C6: C5 2.825, O7 2.675, C8 2.864, H20 2.072
O7: C6 2.675, H21 1.813
C8: C6 2.864, C9 2.629, C16 2.640
C9: C8 2.629, C10 2.628, H22 2.044
C10: C9 2.628, C11 2.614, H23 2.038
C11: C10 2.614, N12 2.776, C15 2.623
N12: C11 2.776, O13 2.307, O14 2.310
O13: N12 2.307
O14: N12 2.310
C15: C11 2.623, C16 2.620, H24 2.037
C16: C8 2.640, C15 2.620, H25 2.042

Double bonds: O1=C2, C4=C5, N12=O13
Aromatic bonds: C8:C9, C8:C16, C9:C10, C10:C11, C11:C15, C15:C16

SMILES: O=C(S)/C=C/[C@@H](O)c1ccc([N+](=O)[O-])cc1


16
C5H5F3N2O
N 3.705 -0.792 4.951
C 3.587 0.218 3.018
C 3.267 1.521 0.602
C 0.509 1.768 -0.115
N -1.460 2.277 1.775
C -1.364 -0.160 0.595
O -3.457 -0.608 -0.992
C -3.046 -2.345 -2.796
F -5.139 -2.608 -4.118
F -2.409 -4.596 -1.842
F -1.184 -1.678 -4.374
H 4.282 0.488 -0.861
H 4.122 3.389 0.760
H 0.192 2.759 -1.873
H -0.787 2.156 3.566
H -0.818 -1.790 1.701

Bonds of each atom but hydrogen, with their lengths:
N1: C2 2.184
C2: N1 2.184, C3 2.764
C3: C2 2.764, C4 2.860, H12 2.059, H13 2.060
C4: C3 2.860, N5 2.776, C6 2.780, H14 2.043
N5: C4 2.776, C6 2.709, H15 1.917
C6: C4 2.780, N5 2.709, O7 2.665, H16 2.044
O7: C6 2.665, C8 2.538
C8: O7 2.538, F9 2.489, F10 2.526, F11 2.530
F9: C8 2.489
F10: C8 2.526
F11: C8 2.530

Triple bond: N1#C2

SMILES: N#CC[C@@H]1N[C@H]1OC(F)(F)F


20
C6H10N2O2
O -2.865 3.672 -3.740
N -3.695 1.540 -3.540
O -5.448 0.625 -4.707
N -2.585 0.027 -1.615
C -1.866 -2.512 -2.444
C 0.096 -0.536 -2.040
C 1.760 -0.446 0.241
C 0.735 -1.406 2.800
C 2.139 0.808 4.083
C 2.223 2.152 1.495
H -2.363 -3.013 -4.357
H -2.176 -3.947 -1.026
H 0.863 0.303 -3.745
H 3.553 -1.363 -0.207
H 1.215 -3.323 3.366
H -1.306 -1.142 2.905
H 1.186 1.768 5.628
H 4.020 0.245 4.699
H 0.584 3.368 1.228
H 3.928 3.176 0.983

Bonds of each atom but hydrogen, with their lengths:
O1: N2 2.297
N2: O1 2.297, O3 2.296, N4 2.688
O3: N2 2.296
N4: N2 2.688, C5 2.766, C6 2.772
C5: N4 2.766, C6 2.814, H11 2.039, H12 2.041
C6: N4 2.772, C5 2.814, C7 2.825, H13 2.049
C7: C6 2.825, C8 2.919, C10 2.922, H14 2.063
C8: C7 2.919, C9 2.919, H15 2.056, H16 2.061
C9: C8 2.919, C10 2.917, H17 2.053, H18 2.058
C10: C7 2.922, C9 2.917, H19 2.058, H20 2.054

Double bond: O1=N2

SMILES: O=[N+]([O-])N1C[C@@H]1C1CCC1


28
C10H13N3O2
C 1.939 6.584 -0.062
C 0.456 4.794 -1.699
O 1.408 3.415 -3.258
N -2.112 4.770 -1.257
N -3.697 3.439 -2.867
C -3.883 0.802 -2.520
O -4.542 -0.521 -4.272
N -3.425 -0.013 -0.135
C -3.142 -2.683 0.397
C -0.446 -3.390 1.002
C 1.541 -2.474 -0.470
C 4.019 -3.152 0.078
C 4.539 -4.755 2.098
C 2.566 -5.675 3.569
C 0.087 -4.986 3.024
H 3.392 5.509 0.915
H 0.776 7.569 1.314
H 2.873 7.957 -1.276
H -2.918 6.230 -0.348
H -3.333 3.783 -4.713
H -2.604 1.221 1.050
H -3.799 -3.674 -1.283
H -4.370 -3.218 1.965
H 1.160 -1.219 -2.040
H 5.540 -2.428 -1.076
H 6.467 -5.277 2.525
H 2.957 -6.914 5.145
H -1.443 -5.697 4.183

Bonds of each atom but hydrogen, with their lengths:
C1: C2 2.843, H16 2.055, H17 2.053, H18 2.057
C2: C1 2.843, O3 2.289, N4 2.606
O3: C2 2.289
N4: C2 2.606, N5 2.622, H19 1.899
N5: N4 2.622, C6 2.666, H20 1.913
C6: N5 2.666, O7 2.292, N8 2.562
O7: C6 2.292
N8: C6 2.562, C9 2.737, H21 1.898
C9: N8 2.737, C10 2.852, H22 2.058, H23 2.062
C10: C9 2.852, C11 2.637, C15 2.631
C11: C10 2.637, C12 2.627, H24 2.046
C12: C11 2.627, C13 2.631, H25 2.042
C13: C12 2.631, C14 2.627, H26 2.043
C14: C13 2.627, C15 2.630, H27 2.042
C15: C10 2.631, C14 2.630, H28 2.047

Double bonds: C2=O3, C6=O7
Aromatic bonds: C10:C11, C10:C15, C11:C12, C12:C13, C13:C14, C14:C15

SMILES: CC(=O)NNC(=O)NCc1ccccc1


26
C10H10BF3O2
C -0.951 2.797 4.964
C -1.941 1.442 2.676
C -4.422 1.098 2.252
B -5.760 -0.114 -0.083
O -4.629 -0.932 -2.251
O -8.325 -0.311 0.065
C 0.054 0.496 0.933
C 0.481 -2.091 0.645
C 2.371 -2.974 -0.955
C 3.851 -1.261 -2.281
C 5.950 -2.173 -3.954
F 5.614 -4.566 -4.685
F 6.161 -0.765 -6.043
F 8.189 -2.067 -2.773
C 3.459 1.326 -2.009
C 1.579 2.192 -0.400
H -2.488 3.499 6.133
H 0.233 1.539 6.094
H 0.239 4.388 4.408
H -5.684 1.838 3.694
H -2.824 -0.773 -2.233
H -9.018 -1.037 -1.445
H -0.684 -3.416 1.678
H 2.679 -4.979 -1.174
H 4.604 2.648 -3.061
H 1.265 4.202 -0.201

Bonds of each atom but hydrogen, with their lengths:
C1: C2 2.837, H17 2.055, H18 2.064, H19 2.063
C2: C1 2.837, C3 2.540, C7 2.813
C3: C2 2.540, B4 2.952, H20 2.054
B4: C3 2.952, O5 2.578, O6 2.577
O5: B4 2.578, H21 1.812
O6: B4 2.577, H22 1.813
C7: C2 2.813, C8 2.638, C16 2.642
C8: C7 2.638, C9 2.629, H23 2.044
C9: C8 2.629, C10 2.624, H24 2.040
C10: C9 2.624, C11 2.835, C15 2.631
C11: C10 2.835, F12 2.525, F13 2.528, F14 2.534
F12: C11 2.525
F13: C11 2.528
F14: C11 2.534
C15: C10 2.631, C16 2.622, H25 2.041
C16: C7 2.642, C15 2.622, H26 2.044

Double bond: C2=C3
Aromatic bonds: C7:C8, C7:C16, C8:C9, C9:C10, C10:C15, C15:C16

SMILES: C/C(=C/B(O)O)c1ccc(C(F)(F)F)cc1


17
C5H8ClNO2
O 1.073 -3.757 -2.104
C 0.406 -2.915 -0.067
C 1.270 -4.307 2.291
Cl 0.526 -2.831 5.224
N -1.066 -0.864 0.243
C -1.890 0.647 -1.869
C -0.962 3.328 -1.668
C 1.355 3.997 -0.335
O -1.074 4.402 0.809
H 3.305 -4.510 2.188
H 0.408 -6.168 2.291
H -1.426 -0.246 2.006
H -1.175 -0.238 -3.582
H -3.950 0.660 -1.958
H -1.622 4.577 -3.151
H 2.351 5.705 -0.851
H 2.470 2.520 0.535

Bonds of each atom but hydrogen, with their lengths:
O1: C2 2.303
C2: O1 2.303, C3 2.871, N5 2.544
C3: C2 2.871, Cl4 3.367, H10 2.048, H11 2.051
Cl4: C3 3.367
N5: C2 2.544, C6 2.724, H12 1.903
C6: N5 2.724, C7 2.844, H13 2.056, H14 2.062
C7: C6 2.844, C8 2.756, O9 2.702, H15 2.048
C8: C7 2.756, O9 2.715, H16 2.043, H17 2.045
O9: C7 2.702, C8 2.715

Double bond: O1=C2

SMILES: O=C(CCl)NC[C@@H]1CO1


28
C8H15O4P
C 4.498 1.534 -3.309
O 4.753 1.093 -0.649
P 2.275 1.081 1.038
O 0.380 2.935 0.239
C 1.227 -2.143 1.075
C -1.190 -2.547 2.576
O -1.120 -3.622 4.593
C -3.629 -1.579 1.448
C -4.127 -2.558 -1.185
C -5.947 -1.142 -2.836
C -3.172 -1.112 -3.444
O 3.375 1.384 3.776
C 4.140 3.850 4.613
H 3.370 3.216 -3.648
H 6.395 1.781 -4.044
H 3.616 -0.089 -4.223
H 2.720 -3.307 1.876
H 0.911 -2.658 -0.899
H -5.143 -2.109 2.738
H -3.505 0.483 1.374
H -4.168 -4.595 -1.367
H -6.759 0.568 -2.073
H -7.186 -2.220 -4.045
H -2.548 -2.176 -5.069
H -2.155 0.619 -3.068
H 5.856 4.418 3.635
H 2.641 5.210 4.261
H 4.498 3.689 6.621

Bonds of each atom but hydrogen, with their lengths:
C1: O2 2.708, H14 2.053, H15 2.049, H16 2.061
O2: C1 2.708, P3 2.998
P3: O2 2.998, O4 2.769, C5 3.390, O12 2.966
O4: P3 2.769
C5: P3 3.390, C6 2.874, H17 2.056, H18 2.064
C6: C5 2.874, O7 2.287, C8 2.856
O7: C6 2.287
C8: C6 2.856, C9 2.853, H19 2.058, H20 2.067
C9: C8 2.853, C10 2.836, C11 2.847, H21 2.046
C10: C9 2.836, C11 2.841, H22 2.041, H23 2.039
C11: C9 2.847, C10 2.841, H24 2.040, H25 2.043
O12: P3 2.966, C13 2.714
C13: O12 2.714, H26 2.055, H27 2.054, H28 2.046

Double bonds: P3=O4, C6=O7

SMILES: COP(=O)(CC(=O)CC1CC1)OC


28
C12H14OS
C -2.698 4.162 -5.507
C -1.077 2.332 -4.916
C -0.767 1.297 -2.305
C -1.415 -1.507 -2.165
C -0.992 -2.561 0.439
C -2.642 -1.965 2.407
C -2.196 -2.829 4.845
C -0.090 -4.320 5.350
C 1.558 -4.941 3.401
C 1.108 -4.060 0.964
O 1.803 1.495 -1.486
C 2.567 3.895 -0.924
C 3.964 4.358 1.125
S 4.857 2.125 3.392
H -2.900 4.836 -7.425
H -3.878 5.026 -4.078
H 0.113 1.484 -6.355
H -1.965 2.349 -0.987
H -3.385 -1.733 -2.734
H -0.248 -2.515 -3.537
H -4.287 -0.805 2.028
H -3.488 -2.342 6.350
H 0.262 -4.992 7.245
H 3.199 -6.098 3.775
H 2.409 -4.521 -0.545
H 2.039 5.369 -2.242
H 4.644 6.251 1.462
H 3.506 0.216 2.423

Bonds of each atom but hydrogen, with their lengths:
C1: C2 2.515, H15 2.043, H16 2.045
C2: C1 2.515, C3 2.826, H17 2.051
C3: C2 2.826, C4 2.881, O11 2.705, H18 2.069
C4: C3 2.881, C5 2.841, H19 2.063, H20 2.064
C5: C4 2.841, C6 2.636, C10 2.633
C6: C5 2.636, C7 2.625, H21 2.048
C7: C6 2.625, C8 2.629, H22 2.042
C8: C7 2.629, C9 2.627, H23 2.041
C9: C8 2.627, C10 2.630, H24 2.042
C10: C5 2.633, C9 2.630, H25 2.045
O11: C3 2.705, C12 2.581
C12: O11 2.581, C13 2.523, H26 2.047
C13: C12 2.523, S14 3.305, H27 2.039
S14: C13 3.305, H28 2.531

Double bonds: C1=C2, C12=C13
Aromatic bonds: C5:C6, C5:C10, C6:C7, C7:C8, C8:C9, C9:C10

SMILES: C=C[C@@H](Cc1ccccc1)O/C=C\S